## Computed vibrations (gas phase, harmonic)

### Cc1ccccc1/N=C\Nc1n[nH]c(CO)c1/C(O)=N/O, C13H15N5O3

Frequencies (harmonic, cm-1): 16, 20, 25, 49, 52, 84, 94, 127, 127, 142, 165, 170, 206, 238, 251, 271, 302, 315, 339, 342, 361, 374, 375, 410, 451, 475, 518, 546, 563, 565, 598, 637, 655, 666, 678, 694, 725, 743, 752, 753, 792, 829, 840, 877, 914, 957, 975, 990, 991, 1007, 1043, 1054, 1060, 1065, 1083, 1130, 1133, 1170, 1188, 1201, 1209, 1237, 1250, 1256, 1282, 1303, 1314, 1321, 1349, 1383, 1413, 1418, 1434, 1472, 1478, 1487, 1505, 1517, 1521, 1534, 1574, 1603, 1619, 1638, 1647, 1700, 1718, 3034, 3036, 3075, 3099, 3129, 3167, 3181, 3192, 3192, 3203, 3490, 3685, 3739, 3830, 3874
Zero-point energy: 743 kJ/mol
Entropy at 298.15 K (vibrations below 60 cm^-1 counted as 60): 612.5 J/(mol K)
Rotational constants (GHz): 0.571, 0.191, 0.159

### F/N=C\C=C/C1CCC1, C7H10FN

Frequencies (harmonic, cm-1): 32, 58, 104, 191, 203, 229, 372, 387, 532, 573, 642, 733, 779, 792, 809, 872, 914, 923, 940, 952, 980, 1018, 1039, 1074, 1104, 1195, 1207, 1241, 1253, 1259, 1272, 1283, 1284, 1299, 1361, 1441, 1483, 1493, 1517, 1640, 1695, 3060, 3062, 3072, 3086, 3123, 3126, 3137, 3141, 3194, 3226
Zero-point energy: 415 kJ/mol
Entropy at 298.15 K (vibrations below 60 cm^-1 counted as 60): 394.6 J/(mol K)
Rotational constants (GHz): 5.659, 0.600, 0.592

### F/N=C\C=C\C1CCC1, C7H10FN

Frequencies (harmonic, cm-1): 41, 90, 112, 157, 167, 266, 357, 372, 450, 542, 641, 723, 783, 802, 854, 874, 914, 932, 941, 954, 992, 1010, 1040, 1091, 1149, 1206, 1208, 1235, 1259, 1259, 1266, 1279, 1285, 1308, 1331, 1386, 1482, 1492, 1517, 1654, 1701, 3058, 3059, 3070, 3073, 3120, 3123, 3125, 3139, 3170, 3215
Zero-point energy: 414 kJ/mol
Entropy at 298.15 K (vibrations below 60 cm^-1 counted as 60): 394.5 J/(mol K)
Rotational constants (GHz): 5.928, 0.551, 0.547

### CP(C)C#CCOc1ccccc1, C11H13OP

Frequencies (harmonic, cm-1): 14, 21, 45, 78, 99, 178, 196, 206, 233, 243, 261, 300, 338, 411, 422, 433, 503, 517, 543, 620, 662, 688, 702, 726, 764, 794, 831, 833, 897, 899, 929, 972, 977, 996, 1013, 1025, 1034, 1047, 1084, 1107, 1170, 1197, 1256, 1295, 1316, 1331, 1336, 1361, 1399, 1464, 1468, 1475, 1481, 1490, 1498, 1534, 1638, 1651, 2233, 3034, 3034, 3037, 3117, 3126, 3127, 3135, 3137, 3183, 3190, 3205, 3212, 3219
Zero-point energy: 550 kJ/mol
Entropy at 298.15 K (vibrations below 60 cm^-1 counted as 60): 492.4 J/(mol K)
Rotational constants (GHz): 1.148, 0.357, 0.313